Reaction enthalpies from bond strengths (computed, isolated molecules, 298.15 K, bond dissociation enthalpies in kcal/mol, ±0.6 kcal/mol)

COC(=O)CC(C#N)CC=O + Cl (hydrogen chloride) -> COC(=O)CC(C#N)CCl + C=O (formaldehyde); broken C-C in COC(=O)CC(C#N)CC=O 83.7, Cl-H in Cl (hydrogen chloride) 103.0; formed C-Cl in COC(=O)CC(C#N)CCl 84.6, C-H in C=O (formaldehyde) 88.1; ΔH 186.7 - 172.7 = 14.0 kcal/mol

COC(=O)CC(CC=O)C(F)F + BrBr (bromine) -> O=CCBr + COC(=O)CC(Br)C(F)F; broken C-C in COC(=O)CC(CC=O)C(F)F 84.1, Br-Br in BrBr (bromine) 46.0; formed C-Br in O=CCBr 61.3, C-Br in COC(=O)CC(Br)C(F)F 69.2; ΔH 130.1 - 130.5 = -0.4 kcal/mol

COC(=O)CC(CC=O)c1cccs1 + C (methane) -> Cc1cccs1 (2-methylthiophene) + COC(=O)CCCC=O; broken C-C in COC(=O)CC(CC=O)c1cccs1 106.8, C-H in C (methane) 104.7; formed C-C in Cc1cccs1 (2-methylthiophene) 108.3, C-H in COC(=O)CCCC=O 100.3; ΔH 211.5 - 208.6 = 2.9 kcal/mol

COC(C)CC=O + C (methane) -> COC(C)(C)CC=O + [H][H] (hydrogen); broken C-H in COC(C)CC=O 94.7, C-H in C (methane) 104.7; formed C-C in COC(C)(C)CC=O 84.8, H-H in [H][H] (hydrogen) 104.1; ΔH 199.4 - 188.9 = 10.5 kcal/mol